**Effects of one substituent (calculated, gas phase, 298.15 K, ±0.5 kcal/mol)**

Bond dissociation enthalpy:

substituent: molecule, product, bond dissociation enthalpy (kcal/mol)
isopropyl: CC(C)C1=CC1P(C)C, CC(C)C1=C[C]1P(C)C + [H], 92.6
acetyl: CC(=O)C1=CC1P(C)C, CC(=O)C1=C[C]1P(C)C + [H], 84.4
acetoxy: CC(=O)OC1=CC1P(C)C, CC(=O)OC1=C[C]1P(C)C + [H], 91.4
H: CP(C)C1C=C1, CP(C)[C]1C=C1 + [H], 93.4
dimethylphosphino: CP(C)C1=CC1P(C)C, CP(C)[C]1C=C1P(C)C + [H], 92.8
cyano: CP(C)C1C=C1C#N, CP(C)[C]1C=C1C#N + [H], 88.0

Deprotonation enthalpy:

substituent: molecule, product, deprotonation enthalpy (kcal/mol)
carbamoyl: NC(=O)C(CO)CO, NC(=O)[C-](CO)CO, 360.6
formyl: O=CC(CO)CO, O=C[C-](CO)CO, 348.7
methylsulfonyl: CS(=O)(=O)C(CO)CO, CS(=O)(=O)[C-](CO)CO, 356.2
methoxycarbonyl: COC(=O)C(CO)CO, COC(=O)[C-](CO)CO, 358.9
cyano: N#CC(CO)CO, N#C[C-](CO)CO, 356.1
acetyl: CC(=O)C(CO)CO, CC(=O)[C-](CO)CO, 354.2
nitro: O=[N+]([O-])C(CO)CO, O=[N+]([O-])[C-](CO)CO, 338.6
methylsulfinyl: CS(=O)C(CO)CO, CS(=O)[C-](CO)CO, 359.7

Proton affinity:

substituent: molecule, product, proton affinity (kcal/mol)
hydroxymethyl: NC(CO)C(=O)NCc1ccccc1, NC(CO)C(=[OH+])NCc1ccccc1, 224.5
vinyl: C=CC(N)C(=O)NCc1ccccc1, C=CC(N)C(=[OH+])NCc1ccccc1, 224.6
formyl: NC(C=O)C(=O)NCc1ccccc1, NC(C=O)C(=[OH+])NCc1ccccc1, 216.4
aminomethyl: NCC(N)C(=O)NCc1ccccc1, NCC(N)C(=[OH+])NCc1ccccc1, 232.5
phenyl: NC(C(=O)NCc1ccccc1)c1ccccc1, NC(C(=[OH+])NCc1ccccc1)c1ccccc1, 227.3
carbamoyl: NC(=O)C(N)C(=O)NCc1ccccc1, NC(=O)C(N)C(=[OH+])NCc1ccccc1, 218.4
methylsulfonyl: CS(=O)(=O)C(N)C(=O)NCc1ccccc1, CS(=O)(=O)C(N)C(=[OH+])NCc1ccccc1, 216.9
cyano: N#CC(N)C(=O)NCc1ccccc1, N#CC(N)C(=[OH+])NCc1ccccc1, 212.1